# Electron affinities of radicals, computed (gas phase, 298.15 K, machine-learned potential, ±0.5 kcal/mol)

radical	anion	electron affinity (kcal/mol)
CSc1nc2ccc(C([O])=O)cc2[nH]1	CSc1nc2ccc(C(=O)[O-])cc2[nH]1	82.9
CSC1=Nc2ccc(C(=O)O)cc2[N]1	CSc1nc2ccc(C(=O)O)cc2[n-]1	78.6
Cc1ncccc1C([NH])=O	Cc1ncccc1C([NH-])=O	73.3
COC(=O)[N]C(=O)NCF	COC(=O)[N-]C(=O)NCF	90.0
COC(=O)NC(=O)[N]CF	COC(=O)NC(=O)[N-]CF	77.2
[NH]c1cc2cccc(C=O)c2[nH]1	[NH-]c1cc2cccc(C=O)c2[nH]1	46.0
NC1=Cc2cccc(C=O)c2[N]1	Nc1cc2cccc(C=O)c2[n-]1	59.4
CC(C)([CH]C(N)=O)C(=O)O	CC(C)([CH-]C(N)=O)C(=O)O	58.0
CC(C)(CC(N)=O)C([O])=O	CC(C)(CC(N)=O)C(=O)[O-]	92.8
[C]#CC(C)O	[C-]#CC(C)O	74.7
C#CC(C)[O]	C#CC(C)[O-]	51.6